Calculated enthalpies of isomers (gas phase, 298.15 K)

C7H10O3S (±0.2 kcal/mol):

isomer	relative enthalpy (kcal/mol)
CC#CC[C@H](C(=O)O)[S@@](C)=O	1.2
CC#CC[C@H](C(=O)O)[S@](C)=O	0.0

C4H5NO (±0.16 kcal/mol):

isomer	relative enthalpy (kcal/mol)
N/C=C/C=C=O	1.2
N/C=C\C=C=O	0.0

C10H13F (±0.5 kcal/mol):

isomer	relative enthalpy (kcal/mol)
CCCc1cccc(CF)c1	5.7
CC(C)c1ccc(CF)cc1	4.9
CCc1cccc(CCF)c1	3.7
CCCCc1cccc(F)c1	3.5
CC(C)(C)c1ccc(F)cc1	2.1
CC(C)(C)c1cccc(F)c1	1.6
CCc1cc(F)cc(CC)c1	1.2
Cc1cc(F)cc(C(C)C)c1	0.0

C12H21ClN4O4S2 (±0.3 kcal/mol):

isomer	relative enthalpy (kcal/mol)
CC(C)(C)[C@H](N)Sc1ccc(O[C@](N)(O)S(N)(=O)=O)c(N)c1Cl	3.3
CC(C)(C)[C@H](N)Sc1ccc(O[C@@](N)(O)S(N)(=O)=O)c(N)c1Cl	0.0

C6H13NO2 (±0.4 kcal/mol):

isomer	relative enthalpy (kcal/mol)
CC(C)(C)CCON=O	66.8
CC(C)CCC[N+](=O)[O-]	66.3
COCCCNC(C)=O	11.9
COC(=O)CCCCN	8.4
CN(C)CCCC(=O)O	7.3
CC(=O)OCCCCN	5.7
CC(=O)NCCCCO	0.8
NC(=O)CCCCCO	0.0

C8H12F2O2 (±0.2 kcal/mol):

isomer	relative enthalpy (kcal/mol)
CC(C)[C@H]1COC(=O)[C@H]1C(F)F	1.9
CC(C)[C@H]1COC(=O)[C@@H]1C(F)F	0.0

C8H8O4 (±0.2 kcal/mol):

isomer	relative enthalpy (kcal/mol)
C#C[C@H]1COC(=O)[C@H]1OC(C)=O	0.7
C#C[C@H]1COC(=O)[C@@H]1OC(C)=O	0.0

C14H24OS (±0.7 kcal/mol):

isomer	relative enthalpy (kcal/mol)
CO[C@]12CCCCC[C@@]13CCSC[C@H]3CC2	2.4
S[C@H]1C[C@]23CCCCCC[C@@H]2CCC[C@@H]3O1	0.0